Enthalpies of isomers (computed, isolated molecules, 298.15 K)

C5H7ClO2 (±0.8 kJ/mol)

isomer             ΔH relative to the lowest isomer listed (kJ/mol)
COC(=O)/C=C(/C)Cl  9
COC(=O)/C=C(\C)Cl  0

C17H19NS (±1.2 kJ/mol)

isomer                                        ΔH relative to the lowest isomer listed (kJ/mol)
c1cc(S[C@@H]2C[C@H]3CCCC[C@@H]32)c2ccncc2c1   28
c1cc(S[C@@H]2C[C@H]3CCCC[C@H]32)c2ccncc2c1    0
c1cc(S[C@@H]2C[C@@H]3CCCC[C@H]32)c2ccncc2c1   21
c1cc(S[C@@H]2C[C@@H]3CCCC[C@@H]32)c2ccncc2c1  8

C4H7NO4 (±1.7 kJ/mol)

isomer                  ΔH relative to the lowest isomer listed (kJ/mol)
NC(=O)[C@@H](O)C(=O)CO  74
CC(=O)ON(C)C(=O)O       173
CON(C(=O)O)[C@@H]1CO1   363
COCN(C=O)C(=O)O         77
CON(C(C)=O)C(=O)O       192
CN(CC(=O)O)C(=O)O       0

C6H4N4O5 (±1 kJ/mol)

isomer                                ΔH relative to the lowest isomer listed (kJ/mol)
O=C/C(=N\O)c1nc(O)cc([N+](=O)[O-])n1  0
O=C/C(=N/O)c1nc(O)cc([N+](=O)[O-])n1  4